Electron affinities of radicals, computed (gas phase, 298.15 K, from a machine-learned potential, ±0.5 kcal/mol):

{"radical": "[O]CCCOC(=O)OC[N+](=O)[O-]", "anion": "O=C(OCCC[O-])OC[N+](=O)[O-]", "electron_affinity_kcal_per_mol": 53.3}